## Conformers, calculated (gas phase, atoms numbered as in the SMILES, hydrogens last, ±0.1 kcal/mol)

### CO[C@@H]1CCC[C@H](C(N)=O)O1

| conformer | shape | relative energy (kcal/mol) |
| --- | --- | --- |
| 1 | C1-O2-C3-C4 -171°; C6-C7-C8-N9 -115°; C7-C8-N9-H23 -2°; O2 on C3 equatorial; C8 on C7 equatorial | 0.00 |
| 2 | C1-O2-C3-C4 56°; C6-C7-C8-N9 -129°; C7-C8-N9-H23 -177°; O2 on C3 equatorial; C8 on C7 equatorial | 2.35 |
| 3 | C1-O2-C3-C4 -85°; C6-C7-C8-N9 -122°; C7-C8-N9-H23 -179°; O2 on C3 equatorial; C8 on C7 equatorial | 3.39 |
| 4 | C1-O2-C3-C4 -176°; C6-C7-C8-N9 -118°; C7-C8-N9-H23 -174° | 3.55 |
| 5 | C1-O2-C3-C4 -177°; C6-C7-C8-N9 -120°; C7-C8-N9-H23 180° | 5.67 |

### C1=C[C@@H](c2ccccc2)CC1

| conformer | shape | relative energy (kcal/mol) |
| --- | --- | --- |
| 1 | C2-C3-C4-C5 -134° | 0.00 |
| 2 | C2-C3-C4-C5 42° | 0.29 |

### Cl[C@@H]1CNCN[C@@H]2CN[C@@]12NCc1ccccc1

| conformer | shape | relative energy (kcal/mol) |
| --- | --- | --- |
| 1 | N9-C10-N11-C12 -47°; C10-N11-C12-C13 177°; N11-C12-C13-C14 43° | 0.00 |
| 2 | N9-C10-N11-C12 37°; C10-N11-C12-C13 170°; N11-C12-C13-C14 121°; hydrogen bond N11-H···N6 2.24 Å | 0.10 |
| 3 | N9-C10-N11-C12 -44°; C10-N11-C12-C13 176°; N11-C12-C13-C14 -107° | 1.50 |
| 4 | N9-C10-N11-C12 52°; C10-N11-C12-C13 119°; N11-C12-C13-C14 29° | 1.82 |
| 5 | N9-C10-N11-C12 24°; C10-N11-C12-C13 82°; N11-C12-C13-C14 61°; hydrogen bond N11-H···N6 2.13 Å | 3.36 |

### Cl[C@@H]1CNCN[C@@H]2CN[C@]12NCc1ccccc1

| conformer | shape | relative energy (kcal/mol) |
| --- | --- | --- |
| 1 | N9-C10-N11-C12 176°; C10-N11-C12-C13 -175°; N11-C12-C13-C14 58° | 0.00 |
| 2 | N9-C10-N11-C12 153°; C10-N11-C12-C13 48°; N11-C12-C13-C14 -106° | 0.76 |
| 3 | N9-C10-N11-C12 48°; C10-N11-C12-C13 -152°; N11-C12-C13-C14 88° | 1.63 |
| 4 | N9-C10-N11-C12 -42°; C10-N11-C12-C13 -63°; N11-C12-C13-C14 -73° | 3.71 |
| 5 | N9-C10-N11-C12 -30°; C10-N11-C12-C13 -175°; N11-C12-C13-C14 61° | 4.26 |

### Cl[C@@H]1CNCN[C@H]2CN[C@@]12NCc1ccccc1

| conformer | shape | relative energy (kcal/mol) |
| --- | --- | --- |
| 1 | N9-C10-N11-C12 -47°; C10-N11-C12-C13 -95°; N11-C12-C13-C14 142° | 0.00 |
| 2 | N9-C10-N11-C12 -44°; C10-N11-C12-C13 133°; N11-C12-C13-C14 106° | 1.52 |
| 3 | N9-C10-N11-C12 -43°; C10-N11-C12-C13 177°; N11-C12-C13-C14 56° | 3.39 |
| 4 | N9-C10-N11-C12 72°; C10-N11-C12-C13 -58°; N11-C12-C13-C14 -68° | 3.47 |
| 5 | N9-C10-N11-C12 67°; C10-N11-C12-C13 -170°; N11-C12-C13-C14 -59° | 3.54 |

### Cl[C@@H]1CNCN[C@H]2CN[C@]12NCc1ccccc1

| conformer | shape | relative energy (kcal/mol) |
| --- | --- | --- |
| 1 | N9-C10-N11-C12 -60°; C10-N11-C12-C13 89°; N11-C12-C13-C14 41°; hydrogen bond N11-H···N4 2.22 Å | 0.00 |
| 2 | N9-C10-N11-C12 -62°; C10-N11-C12-C13 -169°; N11-C12-C13-C14 114°; hydrogen bond N11-H···N4 2.23 Å | 0.85 |
| 3 | N9-C10-N11-C12 -54°; C10-N11-C12-C13 -61°; N11-C12-C13-C14 -80°; hydrogen bond N11-H···N4 2.24 Å | 1.17 |
| 4 | N9-C10-N11-C12 -40°; C10-N11-C12-C13 -71°; N11-C12-C13-C14 -65° | 1.52 |
| 5 | N9-C10-N11-C12 -46°; C10-N11-C12-C13 -177°; N11-C12-C13-C14 49° | 2.59 |